**Geometry, calculated (isolated molecules, Å, at the energy minimum)**

30
C14H16
H -4.303 0.574 0.777
C 3.133 -1.954 -4.009
H 2.188 -0.685 2.294
H -3.002 2.091 2.289
H 4.587 -2.380 -0.826
C 2.958 -1.727 -2.836
C 2.749 -1.457 -1.446
C 2.344 -0.902 1.245
H -3.213 -0.763 1.173
C 3.699 -1.859 -0.500
C 0.173 0.188 0.798
H -3.484 -0.312 -0.513
H 4.224 -1.879 1.575
C -2.479 2.236 -0.374
C 3.491 -1.576 0.841
H 3.285 -2.153 -5.040
C -0.958 0.362 0.105
H 0.233 0.558 1.815
C -2.077 1.592 2.000
H 0.891 -0.461 -1.782
H -3.410 2.734 -0.099
H -1.025 -0.037 -0.904
H -2.572 1.888 -1.404
C 1.377 -0.504 0.318
H -1.265 2.313 2.088
C 1.601 -0.781 -1.033
C -3.372 0.079 0.499
C -2.202 1.066 0.576
H -1.671 2.967 -0.334
H -1.897 0.782 2.708

Structure: C#Cc1cccc(/C=C/C(C)(C)C)c1

30
C14H16
H -3.044 0.620 -0.276
C -2.627 -1.305 -1.897
C -0.288 -1.349 -1.077
C 0.199 -0.474 2.543
H -0.498 -2.016 -0.241
C 4.310 2.137 0.161
H -2.318 -1.824 -2.805
C -0.059 0.382 1.470
C -1.099 0.585 -2.443
H -0.087 -1.961 -1.958
H 3.574 -0.174 2.724
C 3.399 1.552 0.695
H -2.921 -2.052 -1.159
C 1.006 1.055 0.878
H 5.112 2.654 -0.306
H -2.085 1.112 1.741
H -3.501 -0.697 -2.133
H -0.624 -0.991 3.018
H 0.822 1.740 0.062
C -1.480 -0.437 -1.366
C -1.449 0.614 1.016
H 0.616 -0.791 -0.846
H 1.687 -1.355 3.810
H -1.943 1.234 -2.681
H -0.796 0.071 -3.357
C -2.011 0.302 -0.158
C 2.317 0.858 1.323
H -0.271 1.210 -2.111
C 2.561 -0.021 2.382
C 1.499 -0.679 2.988

Structure: C#Cc1cccc(/C=C\C(C)(C)C)c1

28
C10H16O2
H -3.554 0.540 -4.010
H 2.004 -0.186 0.454
C -0.277 0.409 -1.462
C 1.159 -0.008 1.127
H -3.553 -1.211 -4.326
C 2.495 -1.278 2.807
H 2.834 -1.325 3.842
H -0.200 0.815 3.389
C -0.145 1.414 -0.591
C -2.927 -0.336 -4.184
H -0.194 -0.955 3.345
C -2.016 -0.540 -3.004
H 0.749 -0.097 4.562
C 0.543 1.314 0.716
O -2.097 -1.509 -2.284
C 1.616 -0.056 2.579
H 1.942 -2.196 2.597
H 0.444 -0.813 0.933
H 3.375 -1.262 2.163
H -0.548 2.397 -0.807
C 0.420 -0.069 3.524
H -0.254 0.453 -3.596
O 0.620 2.303 1.422
H 2.199 0.845 2.776
H 0.119 -0.571 -1.231
H -1.437 1.523 -2.881
H -2.344 -0.140 -5.084
C -0.973 0.541 -2.774

Structure: CC(=O)C/C=C/C(=O)CC(C)C